Relaxed molecules, calculated positions (Å). Atoms in the order of the SMILES, hydrogens last

atom x y z
C1 -3.309 0.804 -2.209
S2 -1.522 1.032 -2.206
C3 -1.157 0.222 -0.692
C4 0.044 0.164 -0.095
C5 1.234 0.819 -0.716
C6 1.541 0.695 -2.185
C7 2.443 0.042 -1.180
C8 0.206 -0.444 1.298
C9 0.836 0.607 2.220
C10 -1.128 -0.872 1.906
C11 1.121 -1.676 1.267
H12 -3.763 1.271 -1.339
H13 -3.567 -0.252 -2.246
H14 -3.684 1.290 -3.107
H15 -2.027 -0.224 -0.231
H16 1.473 1.788 -0.290
H17 1.887 1.577 -2.702
H18 0.916 0.040 -2.771
H19 2.400 -1.033 -1.124
H20 3.417 0.472 -0.999
H21 0.953 0.197 3.225
H22 0.205 1.495 2.284
H23 1.820 0.908 1.864
H24 -1.823 -0.035 1.977
H25 -0.956 -1.252 2.913
H26 -1.598 -1.668 1.328
H27 1.141 -2.139 2.255
H28 2.142 -1.411 1.002
H29 0.757 -2.414 0.552

Bonds of each atom but hydrogen, with their lengths:
C1: S2 1.801, H12 1.087, H13 1.088, H14 1.088
S2: C1 1.801, C3 1.755
C3: S2 1.755, C4 1.342, H15 1.081
C4: C3 1.342, C5 1.494, C8 1.529
C5: C4 1.494, C6 1.506, C7 1.510, H16 1.085
C6: C5 1.506, C7 1.500, H17 1.079, H18 1.078
C7: C5 1.510, C6 1.500, H19 1.077, H20 1.080
C8: C4 1.529, C9 1.533, C10 1.527, C11 1.535
C9: C8 1.533, H21 1.092, H22 1.091, H23 1.089
C10: C8 1.527, H24 1.090, H25 1.090, H26 1.090
C11: C8 1.535, H27 1.091, H28 1.088, H29 1.090

Double bond: C3=C4

SMILES: CS/C=C(\C1CC1)C(C)(C)C

---

atom x y z
C1 -2.100 2.475 -1.829
C2 -1.596 1.386 -0.895
C3 -0.142 1.022 -1.157
O4 -0.078 0.516 -2.483
C5 0.358 0.018 -0.145
C6 1.012 0.452 1.006
C7 1.440 -0.454 1.966
C8 1.199 -1.802 1.751
N9 1.651 -2.771 2.757
O10 1.401 -3.951 2.561
O11 2.249 -2.338 3.731
C12 0.552 -2.267 0.617
C13 0.132 -1.346 -0.332
H14 -2.023 2.158 -2.866
H15 -1.515 3.387 -1.711
H16 -3.141 2.714 -1.619
H17 -2.192 0.478 -1.005
H18 -1.683 1.702 0.146
H19 0.467 1.930 -1.075
H20 0.839 0.329 -2.693
H21 1.196 1.508 1.152
H22 1.953 -0.139 2.861
H23 0.389 -3.326 0.494
H24 -0.369 -1.681 -1.229

Bonds of each atom but hydrogen, with their lengths:
C1: C2 1.521, H14 1.087, H15 1.090, H16 1.089
C2: C1 1.521, C3 1.522, H17 1.092, H18 1.091
C3: C2 1.522, O4 1.421, C5 1.511, H19 1.096
O4: C3 1.421, H20 0.959
C5: C3 1.511, C6 1.393, C13 1.395
C6: C5 1.393, C7 1.388, H21 1.082
C7: C6 1.388, C8 1.386, H22 1.079
C8: C7 1.386, N9 1.468, C12 1.386
N9: C8 1.468, O10 1.222, O11 1.222
O10: N9 1.222
O11: N9 1.222
C12: C8 1.386, C13 1.388, H23 1.079
C13: C5 1.395, C12 1.388, H24 1.081

Double bond: N9=O10
Aromatic bonds: C5:C6, C5:C13, C6:C7, C7:C8, C8:C12, C12:C13

SMILES: CC[C@H](O)c1ccc([N+](=O)[O-])cc1